**Dissociation curves, computed (gas phase, molecules kept rigid in the shapes that they have in contact, zero with the same shapes far apart, machine-learned potential, ±0.1 kcal/mol)**

O=C[C@@H]1N[C@@H]1F and hydrogen sulfide, S, N···S:

{"distance_angstrom": 3.07, "interaction_energy_kcal_per_mol": -1.6}
{"distance_angstrom": 3.27, "interaction_energy_kcal_per_mol": -3.4}
{"distance_angstrom": 3.47, "interaction_energy_kcal_per_mol": -3.8}
{"distance_angstrom": 3.67, "interaction_energy_kcal_per_mol": -3.6}
{"distance_angstrom": 3.87, "interaction_energy_kcal_per_mol": -3.1}
{"distance_angstrom": 4.17, "interaction_energy_kcal_per_mol": -2.3}
{"distance_angstrom": 4.47, "interaction_energy_kcal_per_mol": -1.7}
{"distance_angstrom": 4.97, "interaction_energy_kcal_per_mol": -1.0}
{"distance_angstrom": 5.47, "interaction_energy_kcal_per_mol": -0.5}
{"distance_angstrom": 6.47, "interaction_energy_kcal_per_mol": -0.2}
{"distance_angstrom": 7.47, "interaction_energy_kcal_per_mol": -0.1}
{"distance_angstrom": 9.47, "interaction_energy_kcal_per_mol": 0.0}

CP(C)CP and benzene, c1ccccc1, P···C:

{"distance_angstrom": 3.19, "interaction_energy_kcal_per_mol": -2.6}
{"distance_angstrom": 3.39, "interaction_energy_kcal_per_mol": -4.7}
{"distance_angstrom": 3.59, "interaction_energy_kcal_per_mol": -5.1}
{"distance_angstrom": 3.79, "interaction_energy_kcal_per_mol": -4.9}
{"distance_angstrom": 3.99, "interaction_energy_kcal_per_mol": -4.3}
{"distance_angstrom": 4.29, "interaction_energy_kcal_per_mol": -3.3}
{"distance_angstrom": 4.59, "interaction_energy_kcal_per_mol": -2.5}
{"distance_angstrom": 5.09, "interaction_energy_kcal_per_mol": -1.5}
{"distance_angstrom": 5.59, "interaction_energy_kcal_per_mol": -0.9}
{"distance_angstrom": 6.59, "interaction_energy_kcal_per_mol": -0.3}
{"distance_angstrom": 7.59, "interaction_energy_kcal_per_mol": -0.2}
{"distance_angstrom": 9.59, "interaction_energy_kcal_per_mol": 0.0}

C/N=C(/C)CN and ammonia, N, H···N:

{"distance_angstrom": 1.91, "interaction_energy_kcal_per_mol": -3.6}
{"distance_angstrom": 2.11, "interaction_energy_kcal_per_mol": -5.4}
{"distance_angstrom": 2.31, "interaction_energy_kcal_per_mol": -5.8}
{"distance_angstrom": 2.51, "interaction_energy_kcal_per_mol": -5.5}
{"distance_angstrom": 2.71, "interaction_energy_kcal_per_mol": -5.0}
{"distance_angstrom": 3.01, "interaction_energy_kcal_per_mol": -4.0}
{"distance_angstrom": 3.31, "interaction_energy_kcal_per_mol": -3.1}
{"distance_angstrom": 3.81, "interaction_energy_kcal_per_mol": -1.9}
{"distance_angstrom": 4.31, "interaction_energy_kcal_per_mol": -1.2}
{"distance_angstrom": 5.31, "interaction_energy_kcal_per_mol": -0.4}
{"distance_angstrom": 6.31, "interaction_energy_kcal_per_mol": -0.1}
{"distance_angstrom": 8.31, "interaction_energy_kcal_per_mol": 0.0}